## Conformers, calculated (gas phase, atoms numbered as in the SMILES, hydrogens last, from a machine-learned potential, ±0.4 kJ/mol)

### C1CC[C@@]23CNCC[C@@H]2CCC[C@H]3C1

conformer: shape | ΔE (kJ/mol)
- 1: C5 on C4 axial; C9 on C4 equatorial; C12 on C13 axial; C3 on C4 equatorial; C13 on C4 axial; C10 on C9 equatorial; C3 on C4 axial; C5 on C4 equatorial; C8 on C9 axial; C14 on C13 equatorial | 0.00
- 2: differs in other angles | 24.66

### C1CC[C@@]23CNCC[C@H]2CCC[C@H]3C1

- 1: C5 on C4 axial; C9 on C4 equatorial; C12 on C13 axial; C3 on C4 axial; C13 on C4 equatorial; C10 on C9 equatorial; C3 on C4 axial; C5 on C4 equatorial; C8 on C9 equatorial; C14 on C13 equatorial | 0.00
- 2: differs in other angles | 27.53
- 3: differs in other angles | 32.41

### C1CC[C@@]23CNCC[C@@H]2CNC[C@@H]3C1

- 1: differs in other angles | 0.00
- 2: differs in other angles | 4.95
- 3: differs in other angles | 7.96
- 4: differs in other angles | 15.36
- 5: differs in other angles | 24.26

### C1CC[C@@]23CNCS[C@@H]2CC[C@@H]3C1

- 1: C5 on C4 axial; C9 on C4 equatorial; C11 on C12 equatorial; C3 on C4 axial; C12 on C4 equatorial; C10 on C9 axial | 0.00
- 2: differs in other angles | 20.28
- 3: differs in other angles | 23.60
- 4: differs in other angles | 26.00